Calculated bonds broken and formed (isolated molecules, 298.15 K, bond dissociation enthalpies in kcal/mol, ±0.4 kcal/mol):

C=C(CC)C1CO1 + Cl -> CCCl + C=CC1CO1
Broken: C-C in C=C(CC)C1CO1 99.1, Cl-H in Cl 103.0
Formed: C-Cl in CCCl 84.7, C-H in C=CC1CO1 109.5
ΔH = 202.1 - 194.2 = 7.9 kcal/mol

CP(C)CBr + S -> CP(C)CS + Br
Broken: C-Br in CP(C)CBr 66.7, S-H in S 90.9
Formed: C-S in CP(C)CS 69.9, Br-H in Br 87.2
ΔH = 157.6 - 157.1 = 0.5 kcal/mol